Interaction energies of O=C/C=C/O and c1ccccc1 (benzene), H···C (calculated, isolated molecules, molecules kept rigid in the shapes that they have in contact, zero with the same shapes far apart, from a machine-learned potential, ±0.004 eV)

distance (Å)	interaction energy (eV)
2.02	-0.154
2.22	-0.254
2.42	-0.277
2.62	-0.264
2.82	-0.237
3.12	-0.191
3.42	-0.150
3.92	-0.099
4.42	-0.067
5.42	-0.032
6.42	-0.017
8.42	-0.007